# Calculated conformers of ON[C@H]1C[C@@H]2NCC[C@@H]2CO1 (isolated molecules, atoms numbered as in the SMILES, hydrogens last, ±0.004 eV)

conformer: shape, ΔE (eV)
- 1: H12-O1-N2-C3 -49°; O1-N2-C3-C4 -67°; N2 on C3 equatorial; N6 on C5 axial; C8 on C9 equatorial; hydrogen bond O1-H···O11 2.18 Å, 0.000
- 2: H12-O1-N2-C3 125°; O1-N2-C3-C4 -61°; N2 on C3 equatorial; N6 on C5 axial; C8 on C9 equatorial, 0.013
- 3: H12-O1-N2-C3 -125°; O1-N2-C3-C4 74°; N2 on C3 axial; N6 on C5 equatorial; C8 on C9 axial, 0.052
- 4: H12-O1-N2-C3 125°; O1-N2-C3-C4 53°; N2 on C3 equatorial; N6 on C5 axial; C8 on C9 equatorial, 0.058
- 5: H12-O1-N2-C3 38°; O1-N2-C3-C4 -176°; N2 on C3 axial; N6 on C5 equatorial; C8 on C9 axial; hydrogen bond O1-H···O11 2.14 Å, 0.059